# Electron affinities of radicals (calculated, gas phase, 298.15 K, ±1.9 kJ/mol)

{"radical": "CCN=C[CH]C(C)=O", "anion": "CCN=C[CH-]C(C)=O", "electron_affinity_kj_per_mol": 220.7}
{"radical": "[CH2]C(=O)CC=NCC", "anion": "[CH2-]C(=O)CC=NCC", "electron_affinity_kj_per_mol": 200.1}